## Enthalpies of isomers (computed, gas phase, 298.15 K)

### C18H22N2O2 (±1.3 kJ/mol)

isomer,enthalpy above the lowest of these (kJ/mol)
C#C[C@@H]1CC[C@]2(COc3ccccc3)CCN[C@]12NC(C)=O,0
C#C[C@@H]1CC[C@@]2(COc3ccccc3)CCN[C@@]12NC(C)=O,9
C#C[C@@H]1CC[C@]2(COc3ccccc3)CCN[C@@]12NC(C)=O,71
C#C[C@@H]1CC[C@@]2(COc3ccccc3)CCN[C@]12NC(C)=O,72

### C15H27BN2O4 (±4 kJ/mol)

isomer,enthalpy above the lowest of these (kJ/mol)
O=C(O[C@@H]1CCCCN1B(O)O)[C@H]1C[C@H]2NCCCCC[C@@H]12,0
O=C(NC[C@@H](CC1CCC1)B(O)O)[C@@H]1C[C@@H]2CCCN[C@@H]2O1,74
OB(O)[C@@]12CCN[C@@]13C[C@@H](NCOCC1CCC1)C[C@H]3CO2,202

### C15H26FN3O4S (±1.4 kJ/mol)

isomer,enthalpy above the lowest of these (kJ/mol)
COC[C@@]1(C(C)(C)C)CCC[C@H]([C@@H](O)O[C@H](F)Oc2nnsn2)C1,0
COC[C@@]1(C(C)(C)C)CCC[C@@H]([C@@H](O)O[C@H](F)Oc2nnsn2)C1,8
COC[C@@]1(C(C)(C)C)CCC[C@@H]([C@H](O)O[C@H](F)Oc2nnsn2)C1,11

### C4H7BN4O4 (±2 kJ/mol)

isomer,enthalpy above the lowest of these (kJ/mol)
NC(=O)n1ncc([C@@H](O)B(O)O)n1,0
COc1[nH]nnc1B(O)OC(N)=O,36
NC(=O)ONc1cn[nH]c1B(O)O,66
C/C(=N/O)OB(O)n1ncc(O)n1,150
COc1nnnc(B(O)O)c1NO,304